Computed conformers of CC[N@]1[C@@H]2[C@@H](F)SC[C@](O)(OC(C)C)[C@H]21 (isolated molecules, atoms numbered as in the SMILES, hydrogens last, ±0.4 kJ/mol)

conformer: shape | energy above the lowest (kJ/mol)
1: C1-C2-N3-C4 153°; C8-C9-O10-H25 131°; C8-C9-O11-C12 -179°; C9-O11-C12-C13 131° | 0.0
2: C1-C2-N3-C4 154°; C8-C9-O10-H25 154°; C8-C9-O11-C12 65°; C9-O11-C12-C13 110° | 1.8
3: C1-C2-N3-C4 -83°; C8-C9-O10-H25 164°; C8-C9-O11-C12 66°; C9-O11-C12-C13 -128°; N3 on C4 equatorial; F6 on C5 equatorial; O10 on C9 axial; O11 on C9 equatorial; N3 on C15 equatorial | 9.1
4: C1-C2-N3-C4 -83°; C8-C9-O10-H25 149°; C8-C9-O11-C12 -177°; C9-O11-C12-C13 132°; N3 on C4 equatorial; F6 on C5 equatorial; O10 on C9 axial; O11 on C9 equatorial; N3 on C15 equatorial | 9.7